Calculated conformers (gas phase, atoms numbered as in the SMILES, hydrogens last, machine-learned potential, ±0.1 kcal/mol):

C=C(C)[C@H]1N[C@@H]1c1cccs1

{"conformer": "1", "shape": "C1-C2-C4-N5 9°; N5-C6-C7-C8 -97°", "relative_energy_kcal_per_mol": 0.00}
{"conformer": "2", "shape": "C1-C2-C4-N5 7°; N5-C6-C7-C8 71°", "relative_energy_kcal_per_mol": 0.20}
{"conformer": "3", "shape": "C1-C2-C4-N5 -100°; N5-C6-C7-C8 0°", "relative_energy_kcal_per_mol": 0.69}
{"conformer": "4", "shape": "C1-C2-C4-N5 15°; N5-C6-C7-C8 -108°", "relative_energy_kcal_per_mol": 1.20}
{"conformer": "5", "shape": "C1-C2-C4-N5 -98°; N5-C6-C7-C8 -134°", "relative_energy_kcal_per_mol": 1.82}

Fc1ccc(CC=C=CC2CCC2)cc1

{"conformer": "1", "shape": "C4-C5-C6-C7 -89°; C5-C6-C7-C8 6°; C8-C9-C10-C11 -134°", "relative_energy_kcal_per_mol": 0.00}
{"conformer": "2", "shape": "C4-C5-C6-C7 -90°; C5-C6-C7-C8 2°; C8-C9-C10-C11 -134°", "relative_energy_kcal_per_mol": 0.01}
{"conformer": "3", "shape": "C4-C5-C6-C7 -103°; C5-C6-C7-C8 -109°; C8-C9-C10-C11 13°", "relative_energy_kcal_per_mol": 0.59}
{"conformer": "4", "shape": "C4-C5-C6-C7 -107°; C5-C6-C7-C8 -124°; C8-C9-C10-C11 -2°", "relative_energy_kcal_per_mol": 0.68}
{"conformer": "5", "shape": "C4-C5-C6-C7 -84°; C5-C6-C7-C8 -84°; C8-C9-C10-C11 5°", "relative_energy_kcal_per_mol": 0.90}

CC(=O)C[C@H](CC=O)P(C)C

{"conformer": "1", "shape": "C1-C2-C4-C5 -88°; C2-C4-C5-C6 -53°; C4-C5-C6-C7 88°; C5-C6-C7-O8 12°; C4-C5-P9-C10 -165°", "relative_energy_kcal_per_mol": 0.00}
{"conformer": "2", "shape": "C1-C2-C4-C5 159°; C2-C4-C5-C6 -82°; C4-C5-C6-C7 57°; C5-C6-C7-O8 -102°; C4-C5-P9-C10 178°", "relative_energy_kcal_per_mol": 0.31}
{"conformer": "3", "shape": "C1-C2-C4-C5 -88°; C2-C4-C5-C6 -53°; C4-C5-C6-C7 87°; C5-C6-C7-O8 13°; C4-C5-P9-C10 -175°", "relative_energy_kcal_per_mol": 0.41}
{"conformer": "4", "shape": "C1-C2-C4-C5 149°; C2-C4-C5-C6 -115°; C4-C5-C6-C7 59°; C5-C6-C7-O8 -3°; C4-C5-P9-C10 -67°", "relative_energy_kcal_per_mol": 0.62}
{"conformer": "5", "shape": "C1-C2-C4-C5 110°; C2-C4-C5-C6 57°; C4-C5-C6-C7 60°; C5-C6-C7-O8 15°; C4-C5-P9-C10 -169°", "relative_energy_kcal_per_mol": 0.87}